**Isomers (calculated, isolated molecules, 298.15 K, machine-learned potential, ±0.2 kcal/mol)**

**C10H19F**

isomer                         enthalpy above the lowest of these (kcal/mol)
CC(C)(C)[C@@H]1CCC[C@@H](F)C1  0.2
CC(C)(C)[C@@H]1CCC[C@H](F)C1   0.0

**C17H34N4OSSi**

isomer                                                    enthalpy above the lowest of these (kcal/mol)
CCC(C)(C)N(CC[C@@]1(C#C[Si](C)(C)C)CS[C@H](NN)N1)C(C)=O   0.8
CCC(C)(C)N(CC[C@@]1(C#C[Si](C)(C)C)CS[C@@H](NN)N1)C(C)=O  0.0

**C10H16**

isomer                    enthalpy above the lowest of these (kcal/mol)
C=C[C@@H]1CCC=C[C@@H]1CC  0.5
C=C[C@@H]1CCC=C[C@H]1CC   0.0

**C7H11NO3**

isomer                      enthalpy above the lowest of these (kcal/mol)
CC(=O)C/C(C[C@@H]1CO1)=N\O  0.0
CC(=O)C/C(C[C@@H]1CO1)=N/O  0.0

**C6H8F3NO**

isomer                      enthalpy above the lowest of these (kcal/mol)
C=C[C@@H](N)O/C=C\C(F)(F)F  2.1
C=C[C@@H](N)O/C=C/C(F)(F)F  0.0

**C8H10F2O2**

isomer                   enthalpy above the lowest of these (kcal/mol)
C=CCCC(=O)/C=C(/O)C(F)F  8.2
C=CCCC(=O)/C=C(\O)C(F)F  0.0

**C7H15N3O2S**

isomer                                  enthalpy above the lowest of these (kcal/mol)
NS(=O)(=O)[C@@H]1CCC[C@H]2NCN[C@H]12    3.1
NS(=O)(=O)[C@@H]1CCC[C@@H]2NCN[C@H]21   0.8
NS(=O)(=O)[C@@H]1CCC[C@H]2NCN[C@@H]12   0.0
NS(=O)(=O)[C@@H]1CCC[C@@H]2NCN[C@@H]21  0.0

**C16H22BrN2OP**

isomer                                                 enthalpy above the lowest of these (kcal/mol)
CP(C)[C@@H]1CC[C@@H]2N[C@@H]2[C@H]1CNc1cc(C=O)ccc1Br   1.1
CP(C)[C@@H]1CC[C@@H]2N[C@@H]2[C@@H]1CNc1cc(C=O)ccc1Br  0.0